Acidities, computed (gas phase, 298.15 K, machine-learned potential, ±2 kJ/mol)

Oc1cc(O)[nH]n1

ion formed,atom,deprotonation enthalpy (kJ/mol)
[O-]c1cc(O)n[nH]1,O,1411
Oc1cc(O)[n-]n1,N,1451
[O-]c1cc(O)[nH]n1,O,1486

COCC(Cc1ccncc1)OC(C)=O

ion formed,atom,deprotonation enthalpy (kJ/mol)
[CH2-]C(=O)OC(COC)Cc1ccncc1,C,1514